## Bond dissociation enthalpies (calculated, isolated molecules, 298.15 K, ±2 kJ/mol)

### COCC(=O)C=CCN(C)C

| bond | radicals formed | bond dissociation enthalpy (kJ/mol) |
| --- | --- | --- |
| C-N | [CH2]C=CC(=O)COC + C[N]C | 255.8 |
| C-H | COCC(=O)C=C[CH]N(C)C + [H] | 296.7 |
| C-O | C[O] + [CH2]C(=O)C=CCN(C)C | 324.5 |
| C-C | [CH2]OC + CN(C)CC=C[C]=O | 326.0 |
| C-N | C[N]CC=CC(=O)COC + [CH3] | 330.8 |
| C-O | [CH3] + CN(C)CC=CC(=O)C[O] | 346.6 |
| C-H | CO[CH]C(=O)C=CCN(C)C + [H] | 355.0 |
| C-H | [CH2]N(C)CC=CC(=O)COC + [H] | 388.8 |
| C-C | [CH]=CC(=O)COC + [CH2]N(C)C | 390.6 |
| C-C | COC[C]=O + [CH]=CCN(C)C | 401.8 |
| C-H | [CH2]OCC(=O)C=CCN(C)C + [H] | 403.6 |
| C-H | COCC(=O)[C]=CCN(C)C + [H] | 452.2 |
| C-H | COCC(=O)C=[C]CN(C)C + [H] | 454.8 |

### OCCCC=C=CC1CCC1

| bond | radicals formed | bond dissociation enthalpy (kJ/mol) |
| --- | --- | --- |
| C-C | [CH2]CO + [CH2]C=C=CC1CCC1 | 322.6 |
| C-C | [CH2]CCO + [CH]=C=CC1CCC1 | 330.2 |
| C-C | [CH]=C=CCCCO + [CH]1CCC1 | 333.9 |
| C-H | OCCCC=C=C[C]1CCC1 + [H] | 358.5 |
| C-H | OCC[CH]C=C=CC1CCC1 + [H] | 359.8 |
| C-H | OCCCC=C=[C]C1CCC1 + [H] | 360.7 |
| C-H | OCCC[C]=C=CC1CCC1 + [H] | 362.3 |
| C-C | [CH2]O + [CH2]CC=C=CC1CCC1 | 363.2 |
| C-O | [OH] + [CH2]CCC=C=CC1CCC1 | 393.4 |
| C-H | O[CH]CCC=C=CC1CCC1 + [H] | 397.2 |
| C-H | OC[CH]CC=C=CC1CCC1 + [H] | 411.2 |
| C-H | OCCCC=C=CC1C[CH]C1 + [H] | 418.3 |
| C-H | OCCCC=C=CC1[CH]CC1 + [H] | 422.0 |
| O-H | [O]CCCC=C=CC1CCC1 + [H] | 437.4 |

### CC(=O)OCOC(=O)c1cccc([N+](=O)[O-])c1

| bond | radicals formed | bond dissociation enthalpy (kJ/mol) |
| --- | --- | --- |
| C-N | CC(=O)OCOC(=O)c1c[c]ccc1 + O=[N+][O-] | 303.3 |
| C-O | CC([O])=O + [CH2]OC(=O)c1cccc([N+](=O)[O-])c1 | 374.2 |
| C-O | [CH2]OC(C)=O + [O]C(=O)c1cccc([N+](=O)[O-])c1 | 382.0 |
| C-C | [CH3] + O=[C]OCOC(=O)c1cccc([N+](=O)[O-])c1 | 398.6 |
| C-O | C[C]=O + [O]COC(=O)c1cccc([N+](=O)[O-])c1 | 404.1 |
| C-O | CC(=O)OC[O] + O=[C]c1cccc([N+](=O)[O-])c1 | 408.6 |
| C-H | [CH2]C(=O)OCOC(=O)c1cccc([N+](=O)[O-])c1 + [H] | 412.2 |
| C-H | CC(=O)O[CH]OC(=O)c1cccc([N+](=O)[O-])c1 + [H] | 421.1 |
| C-C | CC(=O)OCO[C]=O + O=[N+]([O-])c1c[c]ccc1 | 449.7 |
| C-H | CC(=O)OCOC(=O)c1c[c]cc([N+](=O)[O-])c1 + [H] | 476.5 |
| C-H | CC(=O)OCOC(=O)c1[c]ccc([N+](=O)[O-])c1 + [H] | 480.2 |
| C-H | CC(=O)OCOC(=O)c1cc[c]c([N+](=O)[O-])c1 + [H] | 484.3 |
| C-H | CC(=O)OCOC(=O)c1[c]c([N+](=O)[O-])ccc1 + [H] | 489.7 |

### CN(C)CC(=O)c1cccc(C#N)c1

| bond | radicals formed | bond dissociation enthalpy (kJ/mol) |
| --- | --- | --- |
| C-N | C[N]C + [CH2]C(=O)c1cccc(C#N)c1 | 306.8 |
| C-H | CN(C)[CH]C(=O)c1cccc(C#N)c1 + [H] | 318.7 |
| C-C | [CH2]N(C)C + N#Cc1cccc([C]=O)c1 | 319.2 |
| C-N | [CH3] + C[N]CC(=O)c1cccc(C#N)c1 | 333.1 |
| C-H | [CH2]N(C)CC(=O)c1cccc(C#N)c1 + [H] | 390.1 |
| C-C | CN(C)C[C]=O + N#Cc1c[c]ccc1 | 403.7 |
| C-H | CN(C)CC(=O)c1[c]c(C#N)ccc1 + [H] | 468.7 |
| C-H | CN(C)CC(=O)c1[c]ccc(C#N)c1 + [H] | 469.5 |
| C-H | CN(C)CC(=O)c1c[c]cc(C#N)c1 + [H] | 474.1 |
| C-H | CN(C)CC(=O)c1cc[c]c(C#N)c1 + [H] | 479.0 |
| C-C | CN(C)CC(=O)c1c[c]ccc1 + [C]#N | 558.1 |